**Computed bond lengths and angles (isolated molecules, atoms numbered as in the SMILES, hydrogens last)**

O=C(CCCl)[C@H](O)[C@H]1CO1

| bond | length (Å) |
| --- | --- |
| O1=C2 | 1.212 |
| C2-C3 | 1.509 |
| C3-C4 | 1.516 |
| C4-Cl5 | 1.789 |
| C2-C6 | 1.526 |
| C6-O7 | 1.398 |
| C6-C8 | 1.510 |
| C8-C9 | 1.457 |
| C9-O10 | 1.436 |
| O10-C8 | 1.430 |

| angle | value (degrees) |
| --- | --- |
| O1-C2-C3 | 121.9 |
| O1-C2-C6 | 118.6 |
| C3-C2-C6 | 119.5 |
| C2-C3-C4 | 114.2 |
| C3-C4-Cl5 | 110.8 |
| C2-C6-O7 | 109.9 |
| C2-C6-C8 | 110.5 |
| O7-C6-C8 | 109.1 |
| C6-C8-C9 | 120.4 |
| C6-C8-O10 | 115.9 |
| C9-C8-O10 | 59.6 |
| C8-C9-O10 | 59.2 |
| C9-O10-C8 | 61.1 |

NC(=O)CC[C@H](Br)C(F)(F)F

| bond | length (Å) |
| --- | --- |
| N1-C2 | 1.357 |
| C2=O3 | 1.217 |
| C2-C4 | 1.517 |
| C4-C5 | 1.519 |
| C5-C6 | 1.519 |
| C6-Br7 | 1.944 |
| C6-C8 | 1.516 |
| C8-F9 | 1.331 |
| C8-F10 | 1.339 |
| C8-F11 | 1.334 |

| angle | value (degrees) |
| --- | --- |
| N1-C2-O3 | 122.3 |
| N1-C2-C4 | 115.0 |
| O3-C2-C4 | 122.7 |
| C2-C4-C5 | 112.5 |
| C4-C5-C6 | 113.6 |
| C5-C6-Br7 | 111.5 |
| C5-C6-C8 | 111.7 |
| Br7-C6-C8 | 108.6 |
| C6-C8-F9 | 112.2 |
| C6-C8-F10 | 109.3 |
| C6-C8-F11 | 112.5 |
| F9-C8-F10 | 107.3 |
| F9-C8-F11 | 107.8 |
| F10-C8-F11 | 107.3 |